# Computed electron affinities of radicals (gas phase, 298.15 K, from a machine-learned potential, ±0.6 kcal/mol)

| radical | anion | electron affinity (kcal/mol) |
| --- | --- | --- |
| COC(=O)[CH]Nc1cccc(O)c1 | COC(=O)[CH-]Nc1cccc(O)c1 | 31.9 |
| COC(=O)C[N]c1cccc(O)c1 | COC(=O)C[N-]c1cccc(O)c1 | 46.3 |
| COC(=O)CNc1cccc([O])c1 | COC(=O)CNc1cccc([O-])c1 | 51.0 |
| CC(C)[C](C#N)Cc1ccccc1 | CC(C)[C-](C#N)Cc1ccccc1 | 34.2 |